**Calculated electron affinities of radicals (isolated molecules, 298.15 K, ±0.5 kcal/mol)**

| radical | anion | electron affinity (kcal/mol) |
| --- | --- | --- |
| O=C[C](Br)Cc1ccc(Cl)cc1 | O=C[C-](Br)Cc1ccc(Cl)cc1 | 55.3 |